# Bond strengths (computed, isolated molecules, 298.15 K, some bonds left out, from a machine-learned potential, ±0.5 kcal/mol)

## CN=C(CC1CCC1)S(C)=O

bond	radicals formed	bond dissociation enthalpy (kcal/mol)
C-C	CN=[C]S(C)=O + [CH2]C1CCC1	87.3
C-C	[CH2]C(=NC)S(C)=O + [CH]1CCC1	79.8
C-S	CN=[C]CC1CCC1 + C[S]=O	49.3
C-S	CN=C(CC1CCC1)[S]=O + [CH3] (methyl radical)	51.1
C-H	[CH2]N=C(CC1CCC1)S(C)=O + [H] (hydrogen atom)	87.4
C-H	CN=C([CH]C1CCC1)S(C)=O + [H] (hydrogen atom)	89.8
C-H	CN=C(C[C]1CCC1)S(C)=O + [H] (hydrogen atom)	98.0
C-H	CN=C(CC1[CH]CC1)S(C)=O + [H] (hydrogen atom)	100.8
C-H	CN=C(CC1C[CH]C1)S(C)=O + [H] (hydrogen atom)	100.2
C-H	[CH2]S(=O)C(CC1CCC1)=NC + [H] (hydrogen atom)	100.6

## NC(=O)c1ccncc1C(=O)O

bond	radicals formed	bond dissociation enthalpy (kcal/mol)
C-N	[NH2] (amino radical) + O=[C]c1ccncc1C(=O)O	94.2
C-C	N[C]=O + O=C(O)c1[c]ccnc1	96.8
C-C	NC(=O)c1[c]cncc1 + O=[C]O	101.2
C-O	NC(=O)c1ccncc1[C]=O + [OH] (hydroxyl radical)	107.2
N-H	[NH]C(=O)c1ccncc1C(=O)O + [H] (hydrogen atom)	113.6
C-H	NC(=O)c1[c]cncc1C(=O)O + [H] (hydrogen atom)	112.5
C-H	NC(=O)c1c[c]ncc1C(=O)O + [H] (hydrogen atom)	108.4
C-H	NC(=O)c1ccn[c]c1C(=O)O + [H] (hydrogen atom)	107.8
O-H	NC(=O)c1ccncc1C([O])=O + [H] (hydrogen atom)	110.9

## CC(=O)C1CCCCC1C#N

bond	radicals formed	bond dissociation enthalpy (kcal/mol)
C-C	[CH3] (methyl radical) + N#CC1CCCCC1[C]=O	84.9
C-C	C[C]=O (acetyl radical) + N#CC1[CH]CCCC1	83.1
C-C	CC(=O)C1[CH]CCCC1 + [C]#N	120.2
C-H	[CH2]C(=O)C1CCCCC1C#N + [H] (hydrogen atom)	96.5
C-H	CC(=O)[C]1CCCCC1C#N + [H] (hydrogen atom)	90.2
C-H	CC(=O)C1[CH]CCCC1C#N + [H] (hydrogen atom)	99.0
C-H	CC(=O)C1C[CH]CCC1C#N + [H] (hydrogen atom)	99.2
C-H	CC(=O)C1CC[CH]CC1C#N + [H] (hydrogen atom)	99.4
C-H	CC(=O)C1CCC[CH]C1C#N + [H] (hydrogen atom)	99.9
C-H	CC(=O)C1CCCC[C]1C#N + [H] (hydrogen atom)	91.5

## C#CC1CCCC(OC)O1

bond	radicals formed	bond dissociation enthalpy (kcal/mol)
C-C	[C]#C + COC1CCC[CH]O1	120.6
C-O	C#CC1CCC[CH]O1 + C[O] (methoxy radical)	91.5
C-O	C#CC1CCCC([O])O1 + [CH3] (methyl radical)	84.5
C-H	[C]#CC1CCCC(OC)O1 + [H] (hydrogen atom)	133.4
C-H	C#C[C]1CCCC(OC)O1 + [H] (hydrogen atom)	85.6
C-H	C#CC1[CH]CCC(OC)O1 + [H] (hydrogen atom)	101.3
C-H	C#CC1C[CH]CC(OC)O1 + [H] (hydrogen atom)	99.6
C-H	C#CC1CC[CH]C(OC)O1 + [H] (hydrogen atom)	101.4
C-H	C#CC1CCC[C](OC)O1 + [H] (hydrogen atom)	95.9
C-H	C#CC1CCCC(O[CH2])O1 + [H] (hydrogen atom)	97.2

## COc1coc(F)c1N

bond	radicals formed	bond dissociation enthalpy (kcal/mol)
C-O	[CH3] (methyl radical) + Nc1c([O])coc1F	56.5
C-O	C[O] (methoxy radical) + Nc1[c]coc1F	105.8
C-F	COc1co[c]c1N + [F] (fluorine atom)	130.2
C-N	COc1[c]c(F)oc1 + [NH2] (amino radical)	108.6
C-H	[CH2]Oc1coc(F)c1N + [H] (hydrogen atom)	98.6
C-H	COc1[c]oc(F)c1N + [H] (hydrogen atom)	118.7
N-H	COc1coc(F)c1[NH] + [H] (hydrogen atom)	85.9

## Cc1ncn(P(C)C)n1

bond	radicals formed	bond dissociation enthalpy (kcal/mol)
C-C	[CH3] (methyl radical) + CP(C)n1cn[c]n1	111.5
N-P	CC1=N[N]C=N1 + C[P]C	86.0
C-P	C[P]n1cnc(C)n1 + [CH3] (methyl radical)	74.8
C-H	[CH2]c1ncn(P(C)C)n1 + [H] (hydrogen atom)	93.2
C-H	Cc1n[c]n(P(C)C)n1 + [H] (hydrogen atom)	118.1
C-H	[CH2]P(C)n1cnc(C)n1 + [H] (hydrogen atom)	100.1

## NC(=O)C1CC(C(F)(F)F)CO1

bond	radicals formed	bond dissociation enthalpy (kcal/mol)
C-N	[NH2] (amino radical) + O=[C]C1CC(C(F)(F)F)CO1	101.6
C-C	N[C]=O + FC(F)(F)C1C[CH]OC1	84.2
C-C	NC(=O)C1C[CH]CO1 + F[C](F)F	98.1
C-F	NC(=O)C1CC([C](F)F)CO1 + [F] (fluorine atom)	127.4
N-H	[NH]C(=O)C1CC(C(F)(F)F)CO1 + [H] (hydrogen atom)	115.0
C-H	NC(=O)[C]1CC(C(F)(F)F)CO1 + [H] (hydrogen atom)	86.8
C-H	NC(=O)C1[CH]C(C(F)(F)F)CO1 + [H] (hydrogen atom)	99.0
C-H	NC(=O)C1C[C](C(F)(F)F)CO1 + [H] (hydrogen atom)	99.7
C-H	NC(=O)C1CC(C(F)(F)F)[CH]O1 + [H] (hydrogen atom)	94.7

## CC(=O)NCC1CCC1

bond	radicals formed	bond dissociation enthalpy (kcal/mol)
C-C	[CH3] (methyl radical) + O=[C]NCC1CCC1	88.1
C-N	C[C]=O (acetyl radical) + [NH]CC1CCC1	96.2
C-N	CC([NH])=O + [CH2]C1CCC1	94.9
C-C	[CH2]NC(C)=O + [CH]1CCC1	84.3
C-H	[CH2]C(=O)NCC1CCC1 + [H] (hydrogen atom)	98.4
N-H	CC(=O)[N]CC1CCC1 + [H] (hydrogen atom)	106.8
C-H	CC(=O)N[CH]C1CCC1 + [H] (hydrogen atom)	92.5
C-H	CC(=O)NC[C]1CCC1 + [H] (hydrogen atom)	99.0
C-H	CC(=O)NCC1[CH]CC1 + [H] (hydrogen atom)	100.2
C-H	CC(=O)NCC1C[CH]C1 + [H] (hydrogen atom)	100.0